Conformers, computed (gas phase, atoms numbered as in the SMILES, hydrogens last, ±0.1 kcal/mol)

N[C@@H]1CC[C@@H]2CC[C@@H]2[C@H]1Sc1nccnn1:

conformer,shape,ΔE (kcal/mol)
1,H17-N1-C2-C3 -175°; C8-C9-S10-C11 -142°; C9-S10-C11-N12 179°,0.00
2,H17-N1-C2-C3 63°; C8-C9-S10-C11 -148°; C9-S10-C11-N12 -177°,0.80
3,H17-N1-C2-C3 -174°; C8-C9-S10-C11 -136°; C9-S10-C11-N12 17°,1.36
4,H17-N1-C2-C3 69°; C8-C9-S10-C11 -149°; C9-S10-C11-N12 1°,3.29
5,H17-N1-C2-C3 -59°; C8-C9-S10-C11 -155°; C9-S10-C11-N12 -178°,3.73

N[C@@H]1CC[C@@H]2CC[C@H]2[C@@H]1Sc1nccnn1:

conformer,shape,ΔE (kcal/mol)
1,H17-N1-C2-C3 -175°; C8-C9-S10-C11 162°; C9-S10-C11-N12 180°; N1 on C2 axial; C6 on C5 equatorial; C7 on C8 equatorial; S10 on C9 equatorial,0.00
2,H17-N1-C2-C3 61°; C8-C9-S10-C11 164°; C9-S10-C11-N12 179°; N1 on C2 axial; C6 on C5 equatorial; C7 on C8 equatorial; S10 on C9 equatorial,0.55
3,H17-N1-C2-C3 -170°; C8-C9-S10-C11 84°; C9-S10-C11-N12 -177°; N1 on C2 axial; C6 on C5 equatorial; C7 on C8 equatorial; S10 on C9 equatorial,1.19
4,H17-N1-C2-C3 60°; C8-C9-S10-C11 163°; C9-S10-C11-N12 -3°; N1 on C2 axial; C6 on C5 equatorial; C7 on C8 equatorial; S10 on C9 equatorial,1.24
5,H17-N1-C2-C3 27°; C8-C9-S10-C11 160°; C9-S10-C11-N12 -176°; N1 on C2 axial; C6 on C5 equatorial; C7 on C8 equatorial; S10 on C9 equatorial,2.48

CC(=O)c1cccc(C[S@@](C)=O)c1:

conformer,shape,ΔE (kcal/mol)
1,C1-C2-C4-C5 -177°; C7-C8-C9-S10 110°; C8-C9-S10-C11 -56°,0.00
2,C1-C2-C4-C5 -1°; C7-C8-C9-S10 -71°; C8-C9-S10-C11 -56°,0.07
3,C1-C2-C4-C5 -179°; C7-C8-C9-S10 -69°; C8-C9-S10-C11 -55°,0.84
4,C1-C2-C4-C5 176°; C7-C8-C9-S10 -109°; C8-C9-S10-C11 -179°,0.91
5,C1-C2-C4-C5 4°; C7-C8-C9-S10 73°; C8-C9-S10-C11 69°,0.96

CC(=O)N[C@@H]1CC[C@@H]1C(=O)O:

conformer,shape,ΔE (kcal/mol)
1,C1-C2-N4-C5 -179°; C2-N4-C5-C6 -126°; C7-C8-C9-O10 -81°; C8-C9-O11-H22 -177°; hydrogen bond N4-H···O10 2.20 Å,0.00
2,C1-C2-N4-C5 -178°; C2-N4-C5-C6 -130°; C7-C8-C9-O10 -78°; C8-C9-O11-H22 -177°; hydrogen bond N4-H···O10 2.22 Å,0.01
3,C1-C2-N4-C5 -178°; C2-N4-C5-C6 -125°; C7-C8-C9-O10 -80°; C8-C9-O11-H22 -178°; hydrogen bond N4-H···O10 2.20 Å,0.03
4,C1-C2-N4-C5 -180°; C2-N4-C5-C6 169°; C7-C8-C9-O10 -1°; C8-C9-O11-H22 9°; hydrogen bond O11-H···O3 1.93 Å,0.41
5,C1-C2-N4-C5 179°; C2-N4-C5-C6 -79°; C7-C8-C9-O10 -48°; C8-C9-O11-H22 180°; hydrogen bond N4-H···O10 2.07 Å,1.80

O=C[C@@H]1C[C@@H]2CCCC[C@@]2(C#Cc2cc3cnccc3s2)C1:

conformer,shape,ΔE (kcal/mol)
1,O1-C2-C3-C4 -14°; C4 on C5 equatorial; C11 on C10 axial; C22 on C10 equatorial,0.00
2,O1-C2-C3-C4 -118°; C4 on C5 equatorial; C11 on C10 axial; C22 on C10 equatorial,1.57
3,O1-C2-C3-C4 145°; C4 on C5 equatorial; C11 on C10 axial; C22 on C10 equatorial,1.76
4,O1-C2-C3-C4 -16°,5.94

O=S(=O)(Nc1cnco1)c1ccc2c(c1)CCC2:

conformer,shape,ΔE (kcal/mol)
1,O1-S2-N4-C5 170°; S2-N4-C5-C6 71°; O1-S2-C10-C11 -22°,0.00
2,O1-S2-N4-C5 170°; S2-N4-C5-C6 72°; O1-S2-C10-C11 161°,0.17
3,O1-S2-N4-C5 -172°; S2-N4-C5-C6 -72°; O1-S2-C10-C11 -161°,0.22